Bond dissociation enthalpies, computed (gas phase, 298.15 K, from a machine-learned potential, ±2 kJ/mol):

NC(=O)c1cncc(Cl)c1:

bond: radicals formed | bond dissociation enthalpy (kJ/mol)
C-H: NC(=O)c1[c]c(Cl)cnc1 + [H] (hydrogen atom) | 472
N-H: [NH]C(=O)c1cncc(Cl)c1 + [H] (hydrogen atom) | 466
C-H: NC(=O)c1cn[c]c(Cl)c1 + [H] (hydrogen atom) | 456
C-H: NC(=O)c1[c]ncc(Cl)c1 + [H] (hydrogen atom) | 442
C-C: N[C]=O + Clc1c[c]cnc1 | 419
C-N: [NH2] (amino radical) + O=[C]c1cncc(Cl)c1 | 415
C-Cl: NC(=O)c1c[c]cnc1 + [Cl] (chlorine atom) | 403

NC(=O)c1cncc(N)c1:

C-H: NC(=O)c1[c]c(N)cnc1 + [H] (hydrogen atom) | 470
N-H: [NH]C(=O)c1cncc(N)c1 + [H] (hydrogen atom) | 465
C-H: NC(=O)c1cn[c]c(N)c1 + [H] (hydrogen atom) | 447
C-H: NC(=O)c1[c]ncc(N)c1 + [H] (hydrogen atom) | 443
C-N: NC(=O)c1c[c]cnc1 + [NH2] (amino radical) | 440
C-C: N[C]=O + Nc1c[c]cnc1 | 422
C-N: [NH2] (amino radical) + Nc1cncc([C]=O)c1 | 414
N-H: [NH]c1cncc(C(N)=O)c1 + [H] (hydrogen atom) | 388

NC(=O)c1cncc(S)c1:

C-H: NC(=O)c1[c]c(S)cnc1 + [H] (hydrogen atom) | 467
N-H: [NH]C(=O)c1cncc(S)c1 + [H] (hydrogen atom) | 465
C-H: NC(=O)c1cn[c]c(S)c1 + [H] (hydrogen atom) | 450
C-H: NC(=O)c1[c]ncc(S)c1 + [H] (hydrogen atom) | 442
C-C: N[C]=O + Sc1c[c]cnc1 | 420
C-N: [NH2] (amino radical) + O=[C]c1cncc(S)c1 | 414
C-S: NC(=O)c1c[c]cnc1 + [SH] (sulfanyl radical) | 368
S-H: NC(=O)c1cncc([S])c1 + [H] (hydrogen atom) | 342

NCc1cncc(-c2ccccc2)c1:

C-C: NCc1c[c]cnc1 + [c]1ccccc1 (phenyl radical) | 495
C-H: NCc1cncc(-c2cc[c]cc2)c1 + [H] (hydrogen atom) | 473
C-H: NCc1cncc(-c2c[c]ccc2)c1 + [H] (hydrogen atom) | 471
C-H: NCc1cncc(-c2[c]cccc2)c1 + [H] (hydrogen atom) | 471
C-H: NCc1[c]c(-c2ccccc2)cnc1 + [H] (hydrogen atom) | 469
C-H: NCc1[c]ncc(-c2ccccc2)c1 + [H] (hydrogen atom) | 448
C-H: NCc1cn[c]c(-c2ccccc2)c1 + [H] (hydrogen atom) | 446
N-H: [NH]Cc1cncc(-c2ccccc2)c1 + [H] (hydrogen atom) | 419
C-C: [CH2]N + [c]1cncc(-c2ccccc2)c1 | 402
C-H: N[CH]c1cncc(-c2ccccc2)c1 + [H] (hydrogen atom) | 335
C-N: [NH2] (amino radical) + [CH2]c1cncc(-c2ccccc2)c1 | 308

NCc1cncc(C(=O)O)c1:

C-H: NCc1[c]c(C(=O)O)cnc1 + [H] (hydrogen atom) | 475
O-H: NCc1cncc(C([O])=O)c1 + [H] (hydrogen atom) | 460
C-O: NCc1cncc([C]=O)c1 + [OH] (hydroxyl radical) | 458
C-H: NCc1cn[c]c(C(=O)O)c1 + [H] (hydrogen atom) | 453
C-H: NCc1[c]ncc(C(=O)O)c1 + [H] (hydrogen atom) | 447
C-C: NCc1c[c]cnc1 + O=[C]O | 444
N-H: [NH]Cc1cncc(C(=O)O)c1 + [H] (hydrogen atom) | 420
C-C: [CH2]N + O=C(O)c1c[c]cnc1 | 403
C-H: N[CH]c1cncc(C(=O)O)c1 + [H] (hydrogen atom) | 332
C-N: [NH2] (amino radical) + [CH2]c1cncc(C(=O)O)c1 | 308

NCc1cncc(C=O)c1:

C-H: NCc1[c]c(C=O)cnc1 + [H] (hydrogen atom) | 474
C-H: NCc1cn[c]c(C=O)c1 + [H] (hydrogen atom) | 450
C-H: NCc1[c]ncc(C=O)c1 + [H] (hydrogen atom) | 448
N-H: [NH]Cc1cncc(C=O)c1 + [H] (hydrogen atom) | 420
C-C: NCc1c[c]cnc1 + [CH]=O (formyl radical) | 411
C-C: [CH2]N + O=Cc1c[c]cnc1 | 403
C-H: NCc1cncc([C]=O)c1 + [H] (hydrogen atom) | 380
C-H: N[CH]c1cncc(C=O)c1 + [H] (hydrogen atom) | 335
C-N: [NH2] (amino radical) + [CH2]c1cncc(C=O)c1 | 308

NCc1cncc(CN)c1:

C-H: NCc1[c]c(CN)cnc1 + [H] (hydrogen atom) | 468
C-H: NCc1[c]ncc(CN)c1 + [H] (hydrogen atom) | 446
N-H: [NH]Cc1cncc(CN)c1 + [H] (hydrogen atom) | 419
C-C: [CH2]N + NCc1c[c]cnc1 | 399
C-H: N[CH]c1cncc(CN)c1 + [H] (hydrogen atom) | 333
C-N: [NH2] (amino radical) + [CH2]c1cncc(CN)c1 | 307

NCc1cncc(N)c1:

C-H: NCc1[c]c(N)cnc1 + [H] (hydrogen atom) | 472
C-H: NCc1[c]ncc(N)c1 + [H] (hydrogen atom) | 451
C-H: NCc1cn[c]c(N)c1 + [H] (hydrogen atom) | 445
C-N: NCc1c[c]cnc1 + [NH2] (amino radical) | 435
N-H: [NH]Cc1cncc(N)c1 + [H] (hydrogen atom) | 418
C-C: [CH2]N + Nc1c[c]cnc1 | 400
N-H: [NH]c1cncc(CN)c1 + [H] (hydrogen atom) | 382
C-H: N[CH]c1cncc(N)c1 + [H] (hydrogen atom) | 336
C-N: [NH2] (amino radical) + [CH2]c1cncc(N)c1 | 308